# Computed enthalpies of isomers of C17H19NO2 (isolated molecules, 298.15 K, machine-learned potential, ±0.013 eV)

isomer: enthalpy above the lowest of these (eV)
- C#C[C@@H]1C[C@@H](C=O)[C@H]1N(C)c1cccc2c1COCC2: 0.000
- C#C[C@@H]1C[C@H](C=O)[C@H]1N(C)c1cccc2c1COCC2: 0.006
- C#C[C@@H]1C[C@@H](C=O)[C@@H]1N(C)c1cccc2c1COCC2: 0.044
- C#C[C@@H]1C[C@H](C=O)[C@@H]1N(C)c1cccc2c1COCC2: 0.120